Computed electron affinities of radicals (isolated molecules, 298.15 K, from a machine-learned potential, ±0.02 eV)

radical,anion,electron affinity (eV)
FC1=N[N]C(C(F)F)=N1,Fc1n[n-]c(C(F)F)n1,4.085